Geometry (computed, gas phase, Å, at the energy minimum)

30
C12H15NO2
C -1.876 -0.069 0.148
C -0.677 -0.620 0.312
C -2.185 1.396 0.306
C 0.552 3.185 2.239
H 3.040 -4.076 -1.707
H -1.148 1.976 2.744
O -1.581 -2.760 -0.217
C -0.579 2.431 1.944
H 1.444 4.056 -0.908
H -1.342 -3.694 -0.213
H 0.830 -1.539 -1.483
H -2.938 1.505 1.092
C -0.992 2.251 0.625
O 0.682 -4.485 -0.431
C 2.132 -3.674 -2.151
H 0.857 3.318 3.268
H -0.038 -2.499 1.098
C -0.248 2.842 -0.395
H 0.183 -0.017 0.582
C -0.411 -2.083 0.158
H 1.771 -4.394 -2.882
C 1.098 -3.527 -1.068
H -2.708 -0.713 -0.111
C 0.883 3.599 -0.106
C 1.287 3.771 1.214
H -0.560 2.710 -1.424
H -2.658 1.751 -0.613
N 0.654 -2.269 -0.815
H 2.163 4.360 1.441
H 2.363 -2.734 -2.647

Structure: CC(=O)N[C@H](O)/C=C/Cc1ccccc1